Vibrations of O=C(/C=C\[N+](=O)[O-])OCc1ccc([N+](=O)[O-])cc1, C10H8N2O6, calculated (isolated molecules, harmonic)

Harmonic vibrations (cm^-1): 19, 24, 31, 47, 61, 85, 112, 141, 178, 218, 238, 284, 317, 340, 382, 408, 417, 470, 520, 528, 559, 627, 640, 655, 678, 707, 721, 770, 818, 821, 839, 850, 870, 882, 889, 961, 971, 986, 997, 1005, 1027, 1037, 1124, 1133, 1187, 1198, 1241, 1259, 1289, 1338, 1350, 1371, 1387, 1397, 1409, 1452, 1499, 1537, 1588, 1595, 1654, 1659, 1702, 1800, 3095, 3158, 3188, 3200, 3205, 3236, 3238, 3261
Zero-point energy: 477.8 kJ/mol
Entropy at 298.15 K (vibrations below 60 cm^-1 counted as 60): 535.7 J/(mol K)
Rotational constants (GHz): 0.708, 0.259, 0.221